Computed reaction enthalpies from bond strengths (isolated molecules, 298.15 K, bond dissociation enthalpies in kcal/mol, machine-learned potential, ±0.5 kcal/mol)

Oc1ccccc1 + BrBr → Br + Oc1ccccc1Br; broken H-C in Oc1ccccc1 113.2, Br-Br in BrBr 46.0; formed H-Br in Br 87.2, C-Br in Oc1ccccc1Br 84.2; ΔH 159.2 - 171.4 = -12.2 kcal/mol

CCC(N)C(=O)OCNC(C)=O + ClCl → Cl + CC(=O)NCOC(=O)C(N)C(C)Cl; broken H-C in CCC(N)C(=O)OCNC(C)=O 99.7, Cl-Cl in ClCl 57.8; formed H-Cl in Cl 103.0, C-Cl in CC(=O)NCOC(=O)C(N)C(C)Cl 85.5; ΔH 157.5 - 188.5 = -31.0 kcal/mol